Effects of one substituent (calculated, isolated molecules, 298.15 K, ±2 kJ/mol)

**Bond dissociation enthalpy**

| substituent | molecule | product | bond dissociation enthalpy (kJ/mol) |
| --- | --- | --- | --- |
| H | Oc1ccccc1 | Oc1[c]cccc1 + [H] | 473.7 |
| isopropyl | CC(C)c1cccc(O)c1 | CC(C)c1cc[c]c(O)c1 + [H] | 474.7 |
| ethyl | CCc1cccc(O)c1 | CCc1cc[c]c(O)c1 + [H] | 474.9 |
| tert-butyl | CC(C)(C)c1cccc(O)c1 | CC(C)(C)c1cc[c]c(O)c1 + [H] | 475.0 |
| methyl | Cc1cccc(O)c1 | Cc1cc[c]c(O)c1 + [H] | 475.1 |
| vinyl | C=Cc1cccc(O)c1 | C=Cc1cc[c]c(O)c1 + [H] | 475.2 |
| phenyl | Oc1cccc(-c2ccccc2)c1 | Oc1[c]ccc(-c2ccccc2)c1 + [H] | 475.2 |
| cyclopropyl | Oc1cccc(C2CC2)c1 | Oc1[c]ccc(C2CC2)c1 + [H] | 475.5 |
| ethynyl | C#Cc1cccc(O)c1 | C#Cc1cc[c]c(O)c1 + [H] | 475.8 |
| benzyl | Oc1cccc(Cc2ccccc2)c1 | Oc1[c]ccc(Cc2ccccc2)c1 + [H] | 475.9 |
| hydroxymethyl | OCc1cccc(O)c1 | OCc1cc[c]c(O)c1 + [H] | 476.2 |
| trifluoromethyl | Oc1cccc(C(F)(F)F)c1 | Oc1[c]ccc(C(F)(F)F)c1 + [H] | 476.2 |
| cyano | N#Cc1cccc(O)c1 | N#Cc1cc[c]c(O)c1 + [H] | 476.3 |
| methoxycarbonyl | COC(=O)c1cccc(O)c1 | COC(=O)c1cc[c]c(O)c1 + [H] | 476.6 |
| aminomethyl | NCc1cccc(O)c1 | NCc1cc[c]c(O)c1 + [H] | 476.7 |
| carboxy | O=C(O)c1cccc(O)c1 | O=C(O)c1cc[c]c(O)c1 + [H] | 476.7 |
| bromo | Oc1cccc(Br)c1 | Oc1[c]ccc(Br)c1 + [H] | 476.9 |
| chloro | Oc1cccc(Cl)c1 | Oc1[c]ccc(Cl)c1 + [H] | 477.0 |
| mercapto | Oc1cccc(S)c1 | Oc1[c]ccc(S)c1 + [H] | 477.1 |
| methylsulfonyl | CS(=O)(=O)c1cccc(O)c1 | CS(=O)(=O)c1cc[c]c(O)c1 + [H] | 477.1 |
| acetoxy | CC(=O)Oc1cccc(O)c1 | CC(=O)Oc1cc[c]c(O)c1 + [H] | 477.2 |
| methylthio | CSc1cccc(O)c1 | CSc1cc[c]c(O)c1 + [H] | 477.2 |
| acetyl | CC(=O)c1cccc(O)c1 | CC(=O)c1cc[c]c(O)c1 + [H] | 477.4 |
| fluoro | Oc1cccc(F)c1 | Oc1[c]ccc(F)c1 + [H] | 477.5 |
| formyl | O=Cc1cccc(O)c1 | O=Cc1cc[c]c(O)c1 + [H] | 477.5 |
| carbamoyl | NC(=O)c1cccc(O)c1 | NC(=O)c1cc[c]c(O)c1 + [H] | 477.6 |
| nitro | O=[N+]([O-])c1cccc(O)c1 | O=[N+]([O-])c1cc[c]c(O)c1 + [H] | 478.1 |
| amino | Nc1cccc(O)c1 | Nc1cc[c]c(O)c1 + [H] | 478.3 |
| methoxy | COc1cccc(O)c1 | COc1cc[c]c(O)c1 + [H] | 478.4 |
| hydroxy | Oc1cccc(O)c1 | Oc1[c]ccc(O)c1 + [H] | 478.5 |
| dimethylamino | CN(C)c1cccc(O)c1 | CN(C)c1cc[c]c(O)c1 + [H] | 478.6 |
| acetamido | CC(=O)Nc1cccc(O)c1 | CC(=O)Nc1cc[c]c(O)c1 + [H] | 480.5 |

| substituent | molecule | product | bond dissociation enthalpy (kJ/mol) |
| --- | --- | --- | --- |
| vinyl | C=CCNC(=O)OCC=C | C=CCNC([O])=O + [CH2]C=C | 308.3 |
| ethynyl | C#CCOC(=O)NCC=C | C#C[CH2] + C=CCNC([O])=O | 312.0 |
| phenyl | C=CCNC(=O)OCc1ccccc1 | C=CCNC([O])=O + [CH2]c1ccccc1 | 322.0 |
| cyano | C=CCNC(=O)OCC#N | C=CCNC([O])=O + [CH2]C#N | 322.1 |
| formyl | C=CCNC(=O)OCC=O | C=CCNC([O])=O + [CH2]C=O | 336.4 |
| methylthio | C=CCNC(=O)OCSC | C=CCNC([O])=O + [CH2]SC | 339.8 |
| acetyl | C=CCNC(=O)OCC(C)=O | C=CCNC([O])=O + [CH2]C(C)=O | 347.4 |
| methoxycarbonyl | C=CCNC(=O)OCC(=O)OC | C=CCNC([O])=O + [CH2]C(=O)OC | 349.5 |
| mercapto | C=CCNC(=O)OCS | C=CCNC([O])=O + [CH2]S | 349.9 |
| carboxy | C=CCNC(=O)OCC(=O)O | C=CCNC([O])=O + [CH2]C(=O)O | 350.5 |
| bromo | C=CCNC(=O)OCBr | C=CCNC([O])=O + [CH2]Br | 357.6 |
| chloro | C=CCNC(=O)OCCl | C=CCNC([O])=O + [CH2]Cl | 358.2 |
| carbamoyl | C=CCNC(=O)OCC(N)=O | C=CCNC([O])=O + [CH2]C(N)=O | 358.6 |
| dimethylamino | C=CCNC(=O)OCN(C)C | C=CCNC([O])=O + [CH2]N(C)C | 360.1 |
| cyclopropyl | C=CCNC(=O)OCC1CC1 | C=CCNC([O])=O + [CH2]C1CC1 | 363.8 |
| amino | C=CCNC(=O)OCN | C=CCNC([O])=O + [CH2]N | 364.3 |
| acetamido | C=CCNC(=O)OCNC(C)=O | C=CCNC([O])=O + [CH2]NC(C)=O | 365.3 |
| H | C=CCNC(=O)OC | C=CCNC([O])=O + [CH3] | 365.6 |
| trifluoromethyl | C=CCNC(=O)OCC(F)(F)F | C=CCNC([O])=O + [CH2]C(F)(F)F | 369.1 |
| methylsulfonyl | C=CCNC(=O)OCS(C)(=O)=O | C=CCNC([O])=O + [CH2]S(C)(=O)=O | 370.6 |
| nitro | C=CCNC(=O)OC[N+](=O)[O-] | C=CCNC([O])=O + [CH2][N+](=O)[O-] | 373.3 |
| methyl | C=CCNC(=O)OCC | C=CCNC([O])=O + [CH2]C | 374.1 |
| ethyl | C=CCNC(=O)OCCC | C=CCNC([O])=O + [CH2]CC | 374.9 |
| isopropyl | C=CCNC(=O)OCC(C)C | C=CCNC([O])=O + [CH2]C(C)C | 376.8 |
| aminomethyl | C=CCNC(=O)OCCN | C=CCNC([O])=O + [CH2]CN | 377.4 |
| tert-butyl | C=CCNC(=O)OCC(C)(C)C | C=CCNC([O])=O + [CH2]C(C)(C)C | 378.9 |
| methoxy | C=CCNC(=O)OCOC | C=CCNC([O])=O + [CH2]OC | 379.1 |
| benzyl | C=CCNC(=O)OCCc1ccccc1 | C=CCNC([O])=O + [CH2]Cc1ccccc1 | 379.1 |
| acetoxy | C=CCNC(=O)OCOC(C)=O | C=CCNC([O])=O + [CH2]OC(C)=O | 379.5 |
| hydroxymethyl | C=CCNC(=O)OCCO | C=CCNC([O])=O + [CH2]CO | 381.9 |
| hydroxy | C=CCNC(=O)OCO | C=CCNC([O])=O + [CH2]O | 393.5 |
| fluoro | C=CCNC(=O)OCF | C=CCNC([O])=O + [CH2]F | 396.9 |

**Deprotonation enthalpy**

| substituent | molecule | product | deprotonation enthalpy (kJ/mol) |
| --- | --- | --- | --- |
| nitro | O=CCOC[N+](=O)[O-] | O=CCO[CH-][N+](=O)[O-] | 1461.9 |
| acetyl | CC(=O)COCC=O | CC(=O)[CH-]OCC=O | 1490.4 |
| carboxy | O=CCOCC(=O)O | O=CCO[CH-]C(=O)O | 1502.0 |
| methylsulfonyl | CS(=O)(=O)COCC=O | CS(=O)(=O)[CH-]OCC=O | 1512.9 |
| methoxycarbonyl | COC(=O)COCC=O | COC(=O)[CH-]OCC=O | 1521.2 |
| cyano | N#CCOCC=O | N#C[CH-]OCC=O | 1522.2 |
| carbamoyl | NC(=O)COCC=O | NC(=O)[CH-]OCC=O | 1535.1 |